## Conformers (computed, isolated molecules, atoms numbered as in the SMILES, hydrogens last, ±0.1 kcal/mol)

### CN[C@@]1(/N=C/[C@@]23C[C@@](F)(Cc4nnco4)[C@H]2NCO3)CNCN1

| conformer | shape | energy above the lowest (kcal/mol) |
| --- | --- | --- |
| 1 | C1-N2-C3-N4 62°; N2-C3-N4-C5 23°; N4-C5-C6-C7 -108°; C7-C8-C10-C11 -54°; C8-C10-C11-N12 86°; hydrogen bond N17-H···N4 2.29 Å | 0.00 |
| 2 | C1-N2-C3-N4 59°; N2-C3-N4-C5 -86°; N4-C5-C6-C7 42°; C7-C8-C10-C11 -38°; C8-C10-C11-N12 135° | 0.85 |
| 3 | C1-N2-C3-N4 -180°; N2-C3-N4-C5 20°; N4-C5-C6-C7 -164°; C7-C8-C10-C11 -64°; C8-C10-C11-N12 86° | 1.91 |
| 4 | C1-N2-C3-N4 56°; N2-C3-N4-C5 -131°; N4-C5-C6-C7 6°; C7-C8-C10-C11 174°; C8-C10-C11-N12 126° | 1.96 |
| 5 | C1-N2-C3-N4 -50°; N2-C3-N4-C5 -100°; N4-C5-C6-C7 42°; C7-C8-C10-C11 -50°; C8-C10-C11-N12 134° | 3.11 |

### CN[C@@]1(/N=C/[C@@]23C[C@](F)(Cc4nnco4)[C@H]2NCO3)CNCN1

| conformer | shape | energy above the lowest (kcal/mol) |
| --- | --- | --- |
| 1 | C1-N2-C3-N4 60°; N2-C3-N4-C5 -119°; N4-C5-C6-C7 -166°; C7-C8-C10-C11 -60°; C8-C10-C11-N12 84° | 0.00 |
| 2 | C1-N2-C3-N4 60°; N2-C3-N4-C5 -118°; N4-C5-C6-C7 -167°; C7-C8-C10-C11 -53°; C8-C10-C11-N12 4° | 0.62 |
| 3 | C1-N2-C3-N4 -80°; N2-C3-N4-C5 -15°; N4-C5-C6-C7 -169°; C7-C8-C10-C11 62°; C8-C10-C11-N12 -22° | 1.41 |
| 4 | C1-N2-C3-N4 -52°; N2-C3-N4-C5 -122°; N4-C5-C6-C7 -169°; C7-C8-C10-C11 63°; C8-C10-C11-N12 -32° | 1.80 |
| 5 | C1-N2-C3-N4 -79°; N2-C3-N4-C5 -18°; N4-C5-C6-C7 23°; C7-C8-C10-C11 -161°; C8-C10-C11-N12 106° | 2.44 |

### NCN(C(=O)NC1CCC1)c1ncc2cnnnc2n1

| conformer | shape | energy above the lowest (kcal/mol) |
| --- | --- | --- |
| 1 | H21-N1-C2-N3 -62°; N1-C2-N3-C4 -85°; C2-N3-C4-O5 8°; N3-C4-N6-C7 -176°; C4-N6-C7-C8 92°; hydrogen bond N6-H···N20 1.87 Å | 0.00 |
| 2 | H21-N1-C2-N3 61°; N1-C2-N3-C4 85°; C2-N3-C4-O5 -6°; N3-C4-N6-C7 179°; C4-N6-C7-C8 56°; hydrogen bond N6-H···N20 1.86 Å | 0.78 |
| 3 | H21-N1-C2-N3 61°; N1-C2-N3-C4 84°; C2-N3-C4-O5 -6°; N3-C4-N6-C7 177°; C4-N6-C7-C8 174°; hydrogen bond N6-H···N20 1.87 Å | 1.47 |
| 4 | H21-N1-C2-N3 -60°; N1-C2-N3-C4 86°; C2-N3-C4-O5 -5°; N3-C4-N6-C7 178°; C4-N6-C7-C8 175°; hydrogen bond N6-H···N12 1.90 Å | 2.14 |
| 5 | H21-N1-C2-N3 63°; N1-C2-N3-C4 86°; C2-N3-C4-O5 -5°; N3-C4-N6-C7 178°; C4-N6-C7-C8 -53°; hydrogen bond N6-H···N12 1.88 Å | 2.65 |

### C1C[C@@H]2CNCO[C@H]2NCN1

| conformer | shape | energy above the lowest (kcal/mol) |
| --- | --- | --- |
| 1 | C2 on C3 equatorial; N9 on C8 equatorial | 0.00 |
| 2 | C2 on C3 equatorial; N9 on C8 equatorial | 1.47 |
| 3 | differs in other angles | 2.72 |
| 4 | differs in other angles | 4.25 |
| 5 | differs in other angles | 5.09 |

### Oc1cncc(F)c1

| conformer | shape | energy above the lowest (kcal/mol) |
| --- | --- | --- |
| 1 | H9-O1-C2-C3 1° | 0.00 |
| 2 | H9-O1-C2-C3 -179° | 0.66 |

### CC(=O)Oc1cccc(C(=O)CC(F)(F)F)c1

| conformer | shape | energy above the lowest (kcal/mol) |
| --- | --- | --- |
| 1 | C1-C2-O4-C5 -179°; C2-O4-C5-C6 -130°; C8-C9-C10-O11 -7°; C9-C10-C12-C13 93°; C10-C12-C13-F14 58° | 0.00 |
| 2 | C1-C2-O4-C5 -179°; C2-O4-C5-C6 -131°; C8-C9-C10-O11 -2°; C9-C10-C12-C13 -180°; C10-C12-C13-F14 -180° | 0.11 |
| 3 | C1-C2-O4-C5 -179°; C2-O4-C5-C6 61°; C8-C9-C10-O11 178°; C9-C10-C12-C13 -178°; C10-C12-C13-F14 60° | 0.21 |
| 4 | C1-C2-O4-C5 -180°; C2-O4-C5-C6 -59°; C8-C9-C10-O11 177°; C9-C10-C12-C13 -86°; C10-C12-C13-F14 65° | 0.25 |
| 5 | C1-C2-O4-C5 179°; C2-O4-C5-C6 -61°; C8-C9-C10-O11 -177°; C9-C10-C12-C13 87°; C10-C12-C13-F14 -65° | 0.37 |